## Bond strengths, computed (isolated molecules, 298.15 K, ±2 kJ/mol)

### Fc1ccc(C2CC2C=Cc2ccccc2)cc1

| bond | radicals formed | bond dissociation enthalpy (kJ/mol) |
| --- | --- | --- |
| C-F | [F] + [c]1ccc(C2CC2C=Cc2ccccc2)cc1 | 529.6 |
| C-C | Fc1cc[c]cc1 + [CH]1CC1C=Cc1ccccc1 | 475.2 |
| C-C | Fc1ccc(C2[CH]C2)cc1 + [CH]=Cc1ccccc1 | 463.5 |
| C-C | [CH]=CC1CC1c1ccc(F)cc1 + [c]1ccccc1 | 491.8 |
| C-H | Fc1[c]cc(C2CC2C=Cc2ccccc2)cc1 + [H] | 481.2 |
| C-H | Fc1c[c]c(C2CC2C=Cc2ccccc2)cc1 + [H] | 474.2 |
| C-H | Fc1ccc([C]2CC2C=Cc2ccccc2)cc1 + [H] | 405.2 |
| C-H | Fc1ccc(C2[CH]C2C=Cc2ccccc2)cc1 + [H] | 453.3 |
| C-H | Fc1ccc(C2C[C]2C=Cc2ccccc2)cc1 + [H] | 378.1 |
| C-H | Fc1ccc(C2CC2[C]=Cc2ccccc2)cc1 + [H] | 445.8 |
| C-H | Fc1ccc(C2CC2C=[C]c2ccccc2)cc1 + [H] | 439.6 |
| C-H | Fc1ccc(C2CC2C=Cc2[c]cccc2)cc1 + [H] | 469.1 |
| C-H | Fc1ccc(C2CC2C=Cc2c[c]ccc2)cc1 + [H] | 470.5 |
| C-H | Fc1ccc(C2CC2C=Cc2cc[c]cc2)cc1 + [H] | 472.7 |

### Fc1ccc(C=CC2CC2)cc1

| bond | radicals formed | bond dissociation enthalpy (kJ/mol) |
| --- | --- | --- |
| C-F | [F] + [c]1ccc(C=CC2CC2)cc1 | 530.1 |
| C-C | Fc1cc[c]cc1 + [CH]=CC1CC1 | 487.7 |
| C-C | [CH]=Cc1ccc(F)cc1 + [CH]1CC1 | 460.5 |
| C-H | Fc1[c]cc(C=CC2CC2)cc1 + [H] | 481.6 |
| C-H | Fc1c[c]c(C=CC2CC2)cc1 + [H] | 473.4 |
| C-H | Fc1ccc([C]=CC2CC2)cc1 + [H] | 433.9 |
| C-H | Fc1ccc(C=[C]C2CC2)cc1 + [H] | 444.4 |
| C-H | Fc1ccc(C=C[C]2CC2)cc1 + [H] | 377.2 |
| C-H | Fc1ccc(C=CC2[CH]C2)cc1 + [H] | 454.1 |

### N#Cc1ccc(C=CC2CC2)cc1

| bond | radicals formed | bond dissociation enthalpy (kJ/mol) |
| --- | --- | --- |
| C-C | [C]#N + [c]1ccc(C=CC2CC2)cc1 | 563.0 |
| C-C | N#Cc1cc[c]cc1 + [CH]=CC1CC1 | 488.9 |
| C-C | [CH]=Cc1ccc(C#N)cc1 + [CH]1CC1 | 462.3 |
| C-H | N#Cc1[c]cc(C=CC2CC2)cc1 + [H] | 478.2 |
| C-H | N#Cc1c[c]c(C=CC2CC2)cc1 + [H] | 471.1 |
| C-H | N#Cc1ccc([C]=CC2CC2)cc1 + [H] | 427.7 |
| C-H | N#Cc1ccc(C=[C]C2CC2)cc1 + [H] | 443.9 |
| C-H | N#Cc1ccc(C=C[C]2CC2)cc1 + [H] | 374.6 |
| C-H | N#Cc1ccc(C=CC2[CH]C2)cc1 + [H] | 454.3 |

### NC(=O)C1CC1C=COC(F)(F)F

| bond | radicals formed | bond dissociation enthalpy (kJ/mol) |
| --- | --- | --- |
| C-N | [NH2] + O=[C]C1CC1C=COC(F)(F)F | 417.2 |
| C-C | N[C]=O + FC(F)(F)OC=CC1[CH]C1 | 413.8 |
| C-C | NC(=O)C1[CH]C1 + [CH]=COC(F)(F)F | 480.2 |
| C-O | [CH]=CC1CC1C(N)=O + [O]C(F)(F)F | 462.3 |
| C-O | NC(=O)C1CC1C=C[O] + F[C](F)F | 318.5 |
| C-F | NC(=O)C1CC1C=CO[C](F)F + [F] | 535.0 |
| N-H | [NH]C(=O)C1CC1C=COC(F)(F)F + [H] | 474.2 |
| C-H | NC(=O)[C]1CC1C=COC(F)(F)F + [H] | 448.1 |
| C-H | NC(=O)C1[CH]C1C=COC(F)(F)F + [H] | 456.8 |
| C-H | NC(=O)C1C[C]1C=COC(F)(F)F + [H] | 408.8 |
| C-H | NC(=O)C1CC1[C]=COC(F)(F)F + [H] | 469.1 |
| C-H | NC(=O)C1CC1C=[C]OC(F)(F)F + [H] | 472.8 |

### NC(=O)C=CC1CC1CC(=O)O

| bond | radicals formed | bond dissociation enthalpy (kJ/mol) |
| --- | --- | --- |
| C-N | [NH2] + O=[C]C=CC1CC1CC(=O)O | 407.4 |
| C-C | N[C]=O + [CH]=CC1CC1CC(=O)O | 425.6 |
| C-C | [CH]=CC(N)=O + O=C(O)CC1[CH]C1 | 470.5 |
| C-C | NC(=O)C=CC1[CH]C1 + [CH2]C(=O)O | 394.8 |
| C-C | [CH2]C1CC1C=CC(N)=O + O=[C]O | 377.8 |
| C-O | NC(=O)C=CC1CC1C[C]=O + [OH] | 459.8 |
| N-H | [NH]C(=O)C=CC1CC1CC(=O)O + [H] | 464.1 |
| C-H | NC(=O)[C]=CC1CC1CC(=O)O + [H] | 466.7 |
| C-H | NC(=O)C=[C]C1CC1CC(=O)O + [H] | 446.3 |
| C-H | NC(=O)C=C[C]1CC1CC(=O)O + [H] | 388.3 |
| C-H | NC(=O)C=CC1[CH]C1CC(=O)O + [H] | 456.0 |
| C-H | NC(=O)C=CC1C[C]1CC(=O)O + [H] | 447.5 |
| C-H | NC(=O)C=CC1CC1[CH]C(=O)O + [H] | 380.9 |
| O-H | NC(=O)C=CC1CC1CC([O])=O + [H] | 461.0 |

### NC(=O)C=CC1CC1N

| bond | radicals formed | bond dissociation enthalpy (kJ/mol) |
| --- | --- | --- |
| C-N | [NH2] + NC1CC1C=C[C]=O | 408.6 |
| C-C | N[C]=O + [CH]=CC1CC1N | 427.0 |
| C-C | [CH]=CC(N)=O + NC1[CH]C1 | 473.6 |
| C-N | NC(=O)C=CC1[CH]C1 + [NH2] | 400.5 |
| N-H | [NH]C(=O)C=CC1CC1N + [H] | 466.3 |
| C-H | NC(=O)[C]=CC1CC1N + [H] | 464.3 |
| C-H | NC(=O)C=[C]C1CC1N + [H] | 452.9 |
| C-H | NC(=O)C=C[C]1CC1N + [H] | 404.7 |
| C-H | NC(=O)C=CC1[CH]C1N + [H] | 459.1 |
| C-H | N[C]1CC1C=CC(N)=O + [H] | 414.3 |
| N-H | [NH]C1CC1C=CC(N)=O + [H] | 399.7 |

### NC=CC1CC1Cl

| bond | radicals formed | bond dissociation enthalpy (kJ/mol) |
| --- | --- | --- |
| C-N | [NH2] + [CH]=CC1CC1Cl | 436.0 |
| C-C | [CH]=CN + ClC1[CH]C1 | 468.8 |
| C-Cl | NC=CC1[CH]C1 + [Cl] | 390.2 |
| N-H | [NH]C=CC1CC1Cl + [H] | 368.2 |
| C-H | N[C]=CC1CC1Cl + [H] | 451.9 |
| C-H | NC=[C]C1CC1Cl + [H] | 461.0 |
| C-H | NC=C[C]1CC1Cl + [H] | 380.3 |
| C-H | NC=CC1[CH]C1Cl + [H] | 454.0 |
| C-H | NC=CC1C[C]1Cl + [H] | 442.3 |

### NCC1CC1C=CCCl

| bond | radicals formed | bond dissociation enthalpy (kJ/mol) |
| --- | --- | --- |
| C-N | [NH2] + [CH2]C1CC1C=CCCl | 349.7 |
| C-C | [CH2]N + ClCC=CC1[CH]C1 | 384.6 |
| C-C | NCC1[CH]C1 + [CH]=CCCl | 468.9 |
| C-C | [CH]=CC1CC1CN + [CH2]Cl | 420.0 |
| C-Cl | [CH2]C=CC1CC1CN + [Cl] | 288.2 |
| N-H | [NH]CC1CC1C=CCCl + [H] | 425.7 |
| C-H | N[CH]C1CC1C=CCCl + [H] | 377.4 |
| C-H | NC[C]1CC1C=CCCl + [H] | 445.5 |
| C-H | NCC1[CH]C1C=CCCl + [H] | 457.5 |
| C-H | NCC1C[C]1C=CCCl + [H] | 398.5 |
| C-H | NCC1CC1[C]=CCCl + [H] | 447.8 |
| C-H | NCC1CC1C=[C]CCl + [H] | 463.3 |
| C-H | NCC1CC1C=C[CH]Cl + [H] | 349.6 |